## Enthalpies of isomers of C6H7NO5 (calculated, isolated molecules, 298.15 K, ±0.01 eV)

isomer,enthalpy above the lowest of these (eV)
NC(=O)[C@H]1C[C@@H](C(=O)O)C(=O)O1,0.012
NC(=O)[C@H]1C[C@H](C(=O)O)C(=O)O1,0.000